# Bond dissociation enthalpy by substituent, computed (isolated molecules, 298.15 K, ±2 kJ/mol)

| substituent | molecule | product | bond dissociation enthalpy (kJ/mol) |
| --- | --- | --- | --- |
| fluoro | NCC(N)C(=O)OCF | NCC(N)[C]=O + [O]CF | 391 |
| bromo | NCC(N)C(=O)OCBr | NCC(N)[C]=O + [O]CBr | 397 |
| methoxy | COCOC(=O)C(N)CN | COC[O] + NCC(N)[C]=O | 399 |
| acetoxy | CC(=O)OCOC(=O)C(N)CN | CC(=O)OC[O] + NCC(N)[C]=O | 399 |
| chloro | NCC(N)C(=O)OCCl | NCC(N)[C]=O + [O]CCl | 399 |
| methylthio | CSCOC(=O)C(N)CN | CSC[O] + NCC(N)[C]=O | 402 |
| hydroxy | NCC(N)C(=O)OCO | NCC(N)[C]=O + [O]CO | 409 |
| nitro | NCC(N)C(=O)OC[N+](=O)[O-] | NCC(N)[C]=O + [O]C[N+](=O)[O-] | 409 |
| amino | NCOC(=O)C(N)CN | NC[O] + NCC(N)[C]=O | 410 |
| acetyl | CC(=O)COC(=O)C(N)CN | CC(=O)C[O] + NCC(N)[C]=O | 411 |
| acetamido | CC(=O)NCOC(=O)C(N)CN | CC(=O)NC[O] + NCC(N)[C]=O | 412 |
| mercapto | NCC(N)C(=O)OCS | NCC(N)[C]=O + [O]CS | 412 |
| aminomethyl | NCCOC(=O)C(N)CN | NCC[O] + NCC(N)[C]=O | 412 |
| tert-butyl | CC(C)(C)COC(=O)C(N)CN | CC(C)(C)C[O] + NCC(N)[C]=O | 413 |
| dimethylamino | CN(C)COC(=O)C(N)CN | CN(C)C[O] + NCC(N)[C]=O | 413 |
| hydroxymethyl | NCC(N)C(=O)OCCO | NCC(N)[C]=O + [O]CCO | 413 |
| trifluoromethyl | NCC(N)C(=O)OCC(F)(F)F | NCC(N)[C]=O + [O]CC(F)(F)F | 414 |
| ethynyl | C#CCOC(=O)C(N)CN | C#CC[O] + NCC(N)[C]=O | 414 |
| methylsulfonyl | CS(=O)(=O)COC(=O)C(N)CN | CS(=O)(=O)C[O] + NCC(N)[C]=O | 414 |
| ethyl | CCCOC(=O)C(N)CN | CCC[O] + NCC(N)[C]=O | 414 |
| cyclopropyl | NCC(N)C(=O)OCC1CC1 | NCC(N)[C]=O + [O]CC1CC1 | 414 |
| isopropyl | CC(C)COC(=O)C(N)CN | CC(C)C[O] + NCC(N)[C]=O | 414 |
| phenyl | NCC(N)C(=O)OCc1ccccc1 | NCC(N)[C]=O + [O]Cc1ccccc1 | 414 |
| vinyl | C=CCOC(=O)C(N)CN | C=CC[O] + NCC(N)[C]=O | 414 |
| H | COC(=O)C(N)CN | C[O] + NCC(N)[C]=O | 415 |
| formyl | NCC(N)C(=O)OCC=O | NCC(N)[C]=O + [O]CC=O | 415 |
| methyl | CCOC(=O)C(N)CN | CC[O] + NCC(N)[C]=O | 415 |
| cyano | N#CCOC(=O)C(N)CN | N#CC[O] + NCC(N)[C]=O | 416 |
| carboxy | NCC(N)C(=O)OCC(=O)O | NCC(N)[C]=O + [O]CC(=O)O | 418 |
| benzyl | NCC(N)C(=O)OCCc1ccccc1 | NCC(N)[C]=O + [O]CCc1ccccc1 | 418 |
| methoxycarbonyl | COC(=O)COC(=O)C(N)CN | COC(=O)C[O] + NCC(N)[C]=O | 424 |
| carbamoyl | NCC(N)C(=O)OCC(N)=O | NCC(N)[C]=O + NC(=O)C[O] | 425 |